Proton affinities (calculated, isolated molecules, 298.15 K, machine-learned potential, ±0.02 eV)

**CSN1CCOC(C(C)C)C1**

| ion formed | atom | proton affinity (eV) |
| --- | --- | --- |
| CS[NH+]1CCOC(C(C)C)C1 | N | 9.524 |
| C[SH+]N1CCOC(C(C)C)C1 | S | 8.817 |
| CSN1CC[OH+]C(C(C)C)C1 | O | 8.645 |

**CSN1CCOC(C(N)=O)C1**

| ion formed | atom | proton affinity (eV) |
| --- | --- | --- |
| CS[NH+]1CCOC(C(N)=O)C1 | N | 9.701 |
| CSN1CCOC(C(N)=[OH+])C1 | O | 9.104 |
| C[SH+]N1CCOC(C(N)=O)C1 | S | 8.700 |

**CSN1CCOC(C=O)C1**

| ion formed | atom | proton affinity (eV) |
| --- | --- | --- |
| CS[NH+]1CCOC(C=O)C1 | N | 9.262 |
| C[SH+]N1CCOC(C=O)C1 | S | 8.829 |
| CSN1CCOC(C=[OH+])C1 | O | 8.525 |
| CSN1CC[OH+]C(C=O)C1 | O | 8.431 |

**CSN1CCOC(CN)C1**

| ion formed | atom | proton affinity (eV) |
| --- | --- | --- |
| CSN1CCOC(C[NH3+])C1 | N | 9.874 |
| CS[NH+]1CCOC(CN)C1 | N | 9.850 |
| C[SH+]N1CCOC(CN)C1 | S | 8.938 |

**CSN1CCOC(CO)C1**

| ion formed | atom | proton affinity (eV) |
| --- | --- | --- |
| CS[NH+]1CCOC(CO)C1 | N | 9.668 |
| C[SH+]N1CCOC(CO)C1 | S | 8.801 |
| CSN1CC[OH+]C(CO)C1 | O | 8.721 |

**CSN1CCOC(N(C)C)C1**

| ion formed | atom | proton affinity (eV) |
| --- | --- | --- |
| CSN1CCOC([NH+](C)C)C1 | N | 9.935 |
| CS[NH+]1CCOC(N(C)C)C1 | N | 9.696 |
| C[SH+]N1CCOC(N(C)C)C1 | S | 8.880 |